Bond strengths, computed (gas phase, 298.15 K, ±0.6 kcal/mol):

CS(=O)(=O)c1ccnc(S(C)(=O)=O)n1

| bond | radicals formed | bond dissociation enthalpy (kcal/mol) |
| --- | --- | --- |
| C-S | [CH3] + CS(=O)(=O)c1nccc([S](=O)=O)n1 | 75.3 |
| C-S | C[S](=O)=O + CS(=O)(=O)c1n[c]ccn1 | 74.5 |
| C-S | CS(=O)(=O)c1ccn[c]n1 + C[S](=O)=O | 73.7 |
| C-S | CS(=O)(=O)c1ccnc([S](=O)=O)n1 + [CH3] | 75.0 |
| C-H | [CH2]S(=O)(=O)c1ccnc(S(C)(=O)=O)n1 + [H] | 105.1 |
| C-H | CS(=O)(=O)c1[c]cnc(S(C)(=O)=O)n1 + [H] | 117.3 |
| C-H | CS(=O)(=O)c1c[c]nc(S(C)(=O)=O)n1 + [H] | 108.9 |
| C-H | [CH2]S(=O)(=O)c1nccc(S(C)(=O)=O)n1 + [H] | 105.3 |

CS(=O)(=O)c1ccnc(S)n1

| bond | radicals formed | bond dissociation enthalpy (kcal/mol) |
| --- | --- | --- |
| C-S | [CH3] + O=[S](=O)c1ccnc(S)n1 | 73.6 |
| C-S | C[S](=O)=O + Sc1n[c]ccn1 | 74.2 |
| C-S | CS(=O)(=O)c1ccn[c]n1 + [SH] | 88.0 |
| C-H | [CH2]S(=O)(=O)c1ccnc(S)n1 + [H] | 105.1 |
| C-H | CS(=O)(=O)c1[c]cnc(S)n1 + [H] | 117.8 |
| C-H | CS(=O)(=O)c1c[c]nc(S)n1 + [H] | 107.6 |
| S-H | CS(=O)(=O)c1ccnc([S])n1 + [H] | 89.9 |